Enthalpies of isomers, calculated (gas phase, 298.15 K):

C10H15ClN4 (±1 kJ/mol)

isomer: enthalpy above the lowest of these (kJ/mol)
CN(C)[C@]1(/N=C\c2c[nH]cn2)CC[C@@H]1Cl: 32
CN(C)[C@]1(/N=C\c2c[nH]cn2)CC[C@H]1Cl: 30
CN(C)[C@]1(/N=C/c2c[nH]cn2)CC[C@@H]1Cl: 9
CN(C)[C@]1(/N=C/c2c[nH]cn2)CC[C@H]1Cl: 0

C13H10O3 (±3 kJ/mol)

C#Cc1oc(C)cc1Oc1ccc(O)cc1: 376
O=Cc1cc(C=O)c(Cc2ccccc2)o1: 198
C=Cc1cc(C(=O)O)c(-c2ccccc2)o1: 131
CC(=O)c1ccc2ccc(C(=O)O)cc2c1: 0

C4H7ClN2 (±1.4 kJ/mol)

N#C[C@H](N)CCCl: 11
N#CC[C@H](Cl)CN: 3
C[C@](N)(C#N)CCl: 2
N#CC[C@H](N)CCl: 0

C5H13NOS (±0.8 kJ/mol)

CC[C@H](N)C[S@](C)=O: 4
CC[C@H](N)C[S@@](C)=O: 0

C15H13N5O2S (±4 kJ/mol)

COc1cccc2c(CC(=O)c3cnnnc3SC)ncnc12: 78
N#C[C@H]1[C@H]2CC[C@H](C(=O)Nc3ccc4sc(/C=N/O)nc4n3)[C@@H]12: 0

C10H16O4 (±3 kJ/mol)

COC(=O)[C@@H]1CC[C@@H](OC(C)=O)CC1: 47
CC(=O)O[C@@H]1CC[C@@H](CC(=O)O)CC1: 0

C11H11NO4 (±1.1 kJ/mol)

Nc1ccc(COC(=O)/C=C\C(=O)O)cc1: 9
Nc1ccc(COC(=O)/C=C/C(=O)O)cc1: 0

C5H8O5S (±0.9 kJ/mol)

C[S@](=O)CC(=O)[C@@H](O)C(=O)O: 5
C[S@](=O)CC(=O)[C@H](O)C(=O)O: 0